## Computed proton affinities (isolated molecules, 298.15 K, ±0.5 kcal/mol)

### CC1OCCC1(C)C#N

| ion formed | atom | proton affinity (kcal/mol) |
| --- | --- | --- |
| CC1OCCC1(C)C#[NH+] | N | 194.7 |
| CC1[OH+]CCC1(C)C#N | O | 193.3 |

### CC1OCCCCC1Cl

| ion formed | atom | proton affinity (kcal/mol) |
| --- | --- | --- |
| CC1[OH+]CCCCC1Cl | O | 200.9 |

### CC1OCNC(NC(=O)C2CCSCC2)CC1Cc1nn[nH]n1

| ion formed | atom | proton affinity (kcal/mol) |
| --- | --- | --- |
| CC1OC[NH2+]C(NC(=O)C2CCSCC2)CC1Cc1nn[nH]n1 | N | 230.1 |
| CC1OCNC(NC(=O)C2CCSCC2)CC1Cc1n[nH]n[nH+]1 | N | 229.3 |
| CC1OCNC(NC(=[OH+])C2CCSCC2)CC1Cc1nn[nH]n1 | O | 226.8 |
| CC1[OH+]CNC(NC(=O)C2CCSCC2)CC1Cc1nn[nH]n1 | O | 215.0 |